Calculated enthalpies of homolysis (isolated molecules, 298.15 K, from a machine-learned potential, ±0.019 eV):

CC(Br)C(N)=O

bond	radicals formed	enthalpy of homolysis (eV)
C-Br	C[CH]C(N)=O + [Br] (bromine atom)	2.771
C-C	[CH3] (methyl radical) + NC(=O)[CH]Br	3.675
C-C	C[CH]Br + N[C]=O	3.679
C-H	C[C](Br)C(N)=O + [H] (hydrogen atom)	3.944
C-N	CC(Br)[C]=O + [NH2] (amino radical)	4.320
C-H	[CH2]C(Br)C(N)=O + [H] (hydrogen atom)	4.358
N-H	CC(Br)C([NH])=O + [H] (hydrogen atom)	4.904

CC(Br)C1CCC1

bond	radicals formed	enthalpy of homolysis (eV)
C-Br	C[CH]C1CCC1 + [Br] (bromine atom)	3.120
C-C	[CH3] (methyl radical) + Br[CH]C1CCC1	3.865
C-C	C[CH]Br + [CH]1CCC1	3.954
C-H	CC(Br)[C]1CCC1 + [H] (hydrogen atom)	4.130
C-H	C[C](Br)C1CCC1 + [H] (hydrogen atom)	4.214
C-H	CC(Br)C1C[CH]C1 + [H] (hydrogen atom)	4.344
C-H	CC(Br)C1[CH]CC1 + [H] (hydrogen atom)	4.352
C-H	[CH2]C(Br)C1CCC1 + [H] (hydrogen atom)	4.397

CC(Br)CCCO

bond	radicals formed	enthalpy of homolysis (eV)
C-Br	C[CH]CCCO + [Br] (bromine atom)	3.126
C-C	[CH2]CC(C)Br + [CH2]O	3.774
C-C	[CH2]C(C)Br + [CH2]CO	3.819
C-C	[CH3] (methyl radical) + OCCC[CH]Br	3.885
C-C	C[CH]Br + [CH2]CCO	3.891
C-O	[CH2]CCC(C)Br + [OH] (hydroxyl radical)	4.107
C-H	CC(Br)CC[CH]O + [H] (hydrogen atom)	4.125
C-H	CC(Br)[CH]CCO + [H] (hydrogen atom)	4.138
C-H	C[C](Br)CCCO + [H] (hydrogen atom)	4.224
C-H	CC(Br)C[CH]CO + [H] (hydrogen atom)	4.310
C-H	[CH2]C(Br)CCCO + [H] (hydrogen atom)	4.326
O-H	CC(Br)CCC[O] + [H] (hydrogen atom)	4.575